## Conformers, calculated (isolated molecules, atoms numbered as in the SMILES, hydrogens last, machine-learned potential, ±0.4 kJ/mol)

### Oc1ncc(CCC[C@@H]2COC[C@H]3CCOC[C@@H]23)[nH]1

conformer: shape, ΔE (kJ/mol)
1: H20-O1-C2-N3 0°; C4-C5-C6-C7 114°; C5-C6-C7-C8 -63°; C6-C7-C8-C9 176°; C7-C8-C9-C10 69°; C8 on C9 equatorial; C14 on C13 axial; C17 on C18 equatorial; C12 on C13 equatorial; C9 on C18 axial, 0.0
2: H20-O1-C2-N3 1°; C4-C5-C6-C7 109°; C5-C6-C7-C8 -179°; C6-C7-C8-C9 -180°; C7-C8-C9-C10 70°; C8 on C9 equatorial; C14 on C13 axial; C17 on C18 equatorial; C12 on C13 equatorial; C9 on C18 axial, 1.2
3: H20-O1-C2-N3 -4°; C4-C5-C6-C7 122°; C5-C6-C7-C8 -80°; C6-C7-C8-C9 62°; C7-C8-C9-C10 -180°; C8 on C9 axial; C14 on C13 equatorial; C17 on C18 axial; C12 on C13 axial; C9 on C18 equatorial, 4.4
4: H20-O1-C2-N3 0°; C4-C5-C6-C7 -125°; C5-C6-C7-C8 176°; C6-C7-C8-C9 154°; C7-C8-C9-C10 -160°; C8 on C9 equatorial; C14 on C13 axial; C17 on C18 equatorial; C12 on C13 equatorial; C9 on C18 axial, 7.2
5: H20-O1-C2-N3 0°; C4-C5-C6-C7 -111°; C5-C6-C7-C8 177°; C6-C7-C8-C9 56°; C7-C8-C9-C10 176°; C8 on C9 axial; C14 on C13 equatorial; C17 on C18 axial; C12 on C13 axial; C9 on C18 equatorial, 7.9

### Cc1nc(Br)nn1[C@@](c1cnsn1)([C@H](Cl)[N+](=O)[O-])C(C)(C)C

1: N6-N7-C8-C9 -150°; N7-C8-C9-C10 47°; N7-C8-C14-Cl15 -56°; C8-C14-N16-O17 55°; N7-C8-C19-C20 -178°, 0.0
2: N6-N7-C8-C9 176°; N7-C8-C9-C10 111°; N7-C8-C14-Cl15 -60°; C8-C14-N16-O17 50°; N7-C8-C19-C20 38°, 5.9
3: N6-N7-C8-C9 153°; N7-C8-C9-C10 -44°; N7-C8-C14-Cl15 36°; C8-C14-N16-O17 50°; N7-C8-C19-C20 -78°, 9.0
4: N6-N7-C8-C9 -150°; N7-C8-C9-C10 -138°; N7-C8-C14-Cl15 -57°; C8-C14-N16-O17 54°; N7-C8-C19-C20 66°, 12.1
5: N6-N7-C8-C9 35°; N7-C8-C9-C10 40°; N7-C8-C14-Cl15 -57°; C8-C14-N16-O17 59°; N7-C8-C19-C20 -176°, 15.4

### C[C@@H](c1[nH]ncc1OCCO)[C@@H](C#N)NC(=O)NCCO

1: C1-C2-C3-N4 58°; C6-C7-O8-C9 19°; C7-O8-C9-C10 161°; O8-C9-C10-O11 -66°; C9-C10-O11-H32 58°; hydrogen bond O11-H···O17 1.95 Å; hydrogen bond O21-H···O11 1.81 Å, 0.0
2: C1-C2-C3-N4 -132°; C6-C7-O8-C9 -4°; C7-O8-C9-C10 -76°; O8-C9-C10-O11 -66°; C9-C10-O11-H32 85°; hydrogen bond O11-H···O17 1.88 Å; hydrogen bond O21-H···N5 2.26 Å, 3.0
3: C1-C2-C3-N4 -146°; C6-C7-O8-C9 80°; C7-O8-C9-C10 -167°; O8-C9-C10-O11 -54°; C9-C10-O11-H32 -62°; hydrogen bond N15-H···O21 1.92 Å, 9.4
4: C1-C2-C3-N4 77°; C6-C7-O8-C9 98°; C7-O8-C9-C10 -59°; O8-C9-C10-O11 82°; C9-C10-O11-H32 -68°; hydrogen bond N4-H···O17 2.03 Å; hydrogen bond O21-H···O11 1.97 Å, 11.4
5: C1-C2-C3-N4 32°; C6-C7-O8-C9 34°; C7-O8-C9-C10 155°; O8-C9-C10-O11 -61°; C9-C10-O11-H32 -54°; hydrogen bond O11-H···O17 1.88 Å; hydrogen bond N15-H···O11 2.11 Å, 18.3

### C#CC/C=C/C(=O)CC

1: C2-C3-C4-C5 0°; C4-C5-C6-O7 0°; C5-C6-C8-C9 180°, 0.0
2: C2-C3-C4-C5 0°; C4-C5-C6-O7 -180°; C5-C6-C8-C9 180°, 2.0
3: C2-C3-C4-C5 121°; C4-C5-C6-O7 -5°; C5-C6-C8-C9 -179°, 5.1
4: C2-C3-C4-C5 -1°; C4-C5-C6-O7 -179°; C5-C6-C8-C9 82°, 6.4

### C#CC/C=C\C(=O)CC

1: C2-C3-C4-C5 -179°; C4-C5-C6-O7 0°; C5-C6-C8-C9 180°, 0.0
2: C2-C3-C4-C5 163°; C4-C5-C6-O7 11°; C5-C6-C8-C9 -180°, 0.2
3: C2-C3-C4-C5 157°; C4-C5-C6-O7 14°; C5-C6-C8-C9 70°, 4.7

### CN(C)CC(C)(C)O

1: C1-N2-C4-C5 -104°; N2-C4-C5-C6 67°; C4-C5-O8-H23 48°; hydrogen bond O8-H···N2 2.24 Å, 0.0
2: C1-N2-C4-C5 75°; N2-C4-C5-C6 43°; C4-C5-O8-H23 -178°, 9.4
3: C1-N2-C4-C5 126°; N2-C4-C5-C6 -64°; C4-C5-O8-H23 179°, 11.4
4: C1-N2-C4-C5 131°; N2-C4-C5-C6 59°; C4-C5-O8-H23 -67°, 11.5
5: C1-N2-C4-C5 80°; N2-C4-C5-C6 -172°; C4-C5-O8-H23 177°, 22.6